# Bond lengths and angles, computed (isolated molecules, atoms numbered as in the SMILES, hydrogens last)

## O=C[C@H]1CC[C@@H](c2ccco2)C1

bond,length (Å)
O1=C2,1.208
C2-C3,1.504
C3-C4,1.550
C4-C5,1.526
C5-C6,1.537
C6-C7,1.491
C7:C8,1.358
C8:C9,1.435
C9:C10,1.353
C10:O11,1.361
C6-C12,1.536
C12-C3,1.541
O11:C7,1.367

angle,value (degrees)
O1-C2-C3,125.6
C2-C3-C4,110.5
C2-C3-C12,114.9
C4-C3-C12,106.3
C3-C4-C5,103.6
C4-C5-C6,103.2
C5-C6-C7,111.0
C5-C6-C12,102.9
C7-C6-C12,112.0
C6-C7-C8,134.5
C6-C7-O11,115.5
C8-C7-O11,109.9
C7-C8-C9,106.4
C8-C9-C10,106.1

## C#CC/C=C\CBr

bond,length (Å)
C1#C2,1.205
C2-C3,1.464
C3-C4,1.504
C4=C5,1.335
C5-C6,1.484
C6-Br7,1.963

angle,value (degrees)
C1-C2-C3,178.9
C2-C3-C4,111.9
C3-C4-C5,126.1
C4-C5-C6,125.4
C5-C6-Br7,110.8

## C=C[C@H]1NO[C@H]2[C@H]1CC[C@]2(NN)N(C)C

bond,length (Å)
C1=C2,1.331
C2-C3,1.499
C3-N4,1.488
N4-O5,1.485
O5-C6,1.413
C6-C7,1.504
C7-C8,1.519
C8-C9,1.554
C9-C10,1.568
C10-N11,1.454
N11-N12,1.427
C10-N13,1.472
N13-C14,1.456
N13-C15,1.460
C7-C3,1.524
C10-C6,1.533

angle,value (degrees)
C1-C2-C3,124.5
C2-C3-N4,112.2
C2-C3-C7,113.8
N4-C3-C7,101.4
C3-N4-O5,107.2
N4-O5-C6,105.5
O5-C6-C7,106.0
O5-C6-C10,121.1
C7-C6-C10,103.8
C6-C7-C8,100.6
C6-C7-C3,99.0
C8-C7-C3,131.1
C7-C8-C9,100.2
C8-C9-C10,107.5

## C=C[C@H]1NO[C@@H]2[C@H]1CC[C@]2(NN)N(C)C

bond,length (Å)
C1=C2,1.332
C2-C3,1.493
C3-N4,1.460
N4-O5,1.436
O5-C6,1.444
C6-C7,1.533
C7-C8,1.544
C8-C9,1.530
C9-C10,1.530
C10-N11,1.469
N11-N12,1.424
C10-N13,1.461
N13-C14,1.455
N13-C15,1.456
C7-C3,1.537
C10-C6,1.540

angle,value (degrees)
C1-C2-C3,125.1
C2-C3-N4,112.7
C2-C3-C7,115.6
N4-C3-C7,104.5
C3-N4-O5,103.4
N4-O5-C6,109.6
O5-C6-C7,106.5
O5-C6-C10,111.6
C7-C6-C10,106.2
C6-C7-C8,105.7
C6-C7-C3,100.9
C8-C7-C3,115.3
C7-C8-C9,105.7
C8-C9-C10,103.9

## N[C@H](/C=C\c1ccnnn1)c1ccno1

bond,length (Å)
N1-C2,1.459
C2-C3,1.511
C3=C4,1.341
C4-C5,1.463
C5:C6,1.390
C6:C7,1.376
C7:N8,1.339
N8:N9,1.318
N9:N10,1.322
C2-C11,1.495
C11:C12,1.355
C12:C13,1.419
C13:N14,1.307
N14:O15,1.397
N10:C5,1.345
O15:C11,1.345

angle,value (degrees)
N1-C2-C3,114.2
N1-C2-C11,108.5
C3-C2-C11,110.3
C2-C3-C4,126.8
C3-C4-C5,127.0
C4-C5-C6,121.2
C4-C5-N10,118.7
C6-C5-N10,120.0
C5-C6-C7,116.0
C6-C7-N8,122.3
C7-N8-N9,119.2
N8-N9-N10,121.8
N9-N10-C5,120.7
C2-C11-C12,133.0

## CP(C)CC[P@](C)c1ncnc2ncoc12

bond,length (Å)
C1-P2,1.837
P2-C3,1.837
P2-C4,1.848
C4-C5,1.525
C5-P6,1.841
P6-C7,1.838
P6-C8,1.827
C8:N9,1.345
N9:C10,1.341
C10:N11,1.334
N11:C12,1.328
C12:N13,1.394
N13:C14,1.286
C14:O15,1.365
O15:C16,1.368
C16:C8,1.385
C16:C12,1.388

angle,value (degrees)
C1-P2-C3,98.8
C1-P2-C4,99.2
C3-P2-C4,98.3
P2-C4-C5,111.9
C4-C5-P6,117.1
C5-P6-C7,102.8
C5-P6-C8,99.1
C7-P6-C8,100.4
P6-C8-N9,118.7
P6-C8-C16,125.5
N9-C8-C16,115.6
C8-N9-C10,119.3
N9-C10-N11,128.5
C10-N11-C12,112.3